Conformers, calculated (gas phase, atoms numbered as in the SMILES, hydrogens last, machine-learned potential, ±0.004 eV)

CC(=O)[C@@H]1C=CCC[C@H]1c1ccc(N)cc1

conformer: shape | relative energy (eV)
1: C1-C2-C4-C5 -130°; C8-C9-C10-C11 -131°; C12-C13-N14-H30 27° | 0.000
2: C1-C2-C4-C5 -111°; C8-C9-C10-C11 52°; C12-C13-N14-H30 27° | 0.012
3: C1-C2-C4-C5 79°; C8-C9-C10-C11 67°; C12-C13-N14-H30 -27° | 0.029
4: C1-C2-C4-C5 -150°; C8-C9-C10-C11 -86°; C12-C13-N14-H30 156° | 0.080

CC(=O)[C@@H]1CCC=C[C@@H]1C#N

1: C1-C2-C4-C5 19° | 0.000
2: C1-C2-C4-C5 -81° | 0.068
3: C1-C2-C4-C5 114° | 0.083

CC(=O)[C@@H]1CCC=C[C@H]1C#N

1: C1-C2-C4-C5 -94° | 0.000
2: C1-C2-C4-C5 -54° | 0.020
3: C1-C2-C4-C5 93° | 0.093
4: C1-C2-C4-C5 -168° | 0.116